Calculated positions (Å) and forces (kJ/mol/Å, ±0.9), one bond to hydrogen stretched or pressed. Atoms in the order of the SMILES, hydrogens last

molecule                    bond     relaxed length (Å)  length (Å)  force on H, away from its neighbour (kJ/mol/Å)  energy above the relaxed shape (kJ/mol)
C[Si](C)(C)/C(O)=C/C(=O)CN  C10–H24  1.093               0.961       604.9                                           34.7

**C[Si](C)(C)/C(O)=C/C(=O)CN**

atom x y z Fx Fy Fz
C1 -0.494 1.396 -2.235 0.1 3.7 1.2
Si2 -1.469 1.006 -0.694 -1.5 -0.9 -1.4
C3 -1.905 2.553 0.245 -0.7 1.4 -2.0
C4 -2.998 0.019 -1.092 -0.4 2.3 2.4
C5 -0.393 -0.054 0.447 -1.8 1.1 1.2
O6 -0.992 -0.372 1.604 -0.8 0.9 -1.1
C7 0.871 -0.473 0.161 5.2 -1.6 3.2
C8 1.635 -1.283 1.089 -8.2 -9.9 -1.9
O9 1.186 -1.627 2.187 -1.7 0.6 1.7
C10 3.028 -1.720 0.664 -300.8 -467.9 138.8
N11 3.772 -2.492 1.634 -1.0 -8.2 2.1
H12 -0.221 0.491 -2.778 0.3 -1.9 -0.9
H13 0.420 1.943 -2.000 -1.0 -0.6 -0.6
H14 -1.089 2.018 -2.906 1.0 -1.2 0.9
H15 -2.577 3.186 -0.336 0.5 -0.7 0.3
H16 -1.014 3.135 0.481 0.6 0.5 0.4
H17 -2.400 2.301 1.182 -0.4 -0.4 1.3
H18 -3.513 -0.269 -0.175 0.4 0.1 -1.0
H19 -2.751 -0.889 -1.641 0.3 -1.5 -1.0
H20 -3.690 0.604 -1.701 0.1 -0.4 0.2
H21 -0.348 -0.915 2.118 0.9 -0.2 0.0
H22 1.319 -0.197 -0.783 -0.4 0.2 -1.2
H23 2.922 -2.294 -0.259 -6.2 -8.9 1.2
H24 3.525 -0.932 0.427 315.0 495.0 -147.0
H25 3.224 -3.295 1.912 0.7 -1.6 2.8
H26 3.888 -1.947 2.479 -0.1 0.1 0.1